**Conformers of C=CC[C@@H](C)C(=C)c1cnn(CC(=O)[C@@H]2CCC[C@@H](C)[C@@H]2C)n1, calculated (isolated molecules, atoms numbered as in the SMILES, hydrogens last, ±0.4 kJ/mol)**

conformer,shape,ΔE (kJ/mol)
1,C1-C2-C3-C4 -117°; C2-C3-C4-C5 171°; C3-C4-C6-C7 -21°; C4-C6-C8-C9 163°; N10-N11-C12-C13 -109°; C13 on C15 equatorial; C20 on C19 axial; C22 on C21 axial,0.0
2,C1-C2-C3-C4 12°; C2-C3-C4-C5 72°; C3-C4-C6-C7 -110°; C4-C6-C8-C9 -158°; N10-N11-C12-C13 -76°; C13 on C15 axial; C20 on C19 equatorial; C22 on C21 equatorial,4.8
3,C1-C2-C3-C4 120°; C2-C3-C4-C5 177°; C3-C4-C6-C7 119°; C4-C6-C8-C9 179°; N10-N11-C12-C13 -52°; C13 on C15 equatorial; C20 on C19 axial; C22 on C21 axial,9.3
4,C1-C2-C3-C4 122°; C2-C3-C4-C5 177°; C3-C4-C6-C7 114°; C4-C6-C8-C9 8°; N10-N11-C12-C13 -80°; C13 on C15 equatorial; C20 on C19 axial; C22 on C21 axial,21.2
5,C1-C2-C3-C4 114°; C2-C3-C4-C5 175°; C3-C4-C6-C7 129°; C4-C6-C8-C9 -34°; N10-N11-C12-C13 87°; C13 on C15 axial; C20 on C19 equatorial; C22 on C21 equatorial,22.0